Vibrations (calculated, isolated molecules, harmonic)

CC(C)(CCCC1CCCCC1)CNNc1nnno1, C14H27N5O:

Frequencies (harmonic, cm-1): 12, 17, 38, 46, 50, 62, 101, 105, 119, 156, 169, 206, 210, 225, 231, 249, 264, 272, 314, 325, 332, 347, 395, 408, 435, 442, 450, 462, 479, 507, 554, 566, 640, 659, 744, 768, 775, 790, 796, 804, 831, 837, 861, 903, 906, 935, 936, 956, 962, 982, 998, 1001, 1006, 1026, 1047, 1055, 1057, 1075, 1079, 1097, 1104, 1111, 1117, 1134, 1135, 1191, 1203, 1211, 1233, 1260, 1268, 1276, 1292, 1296, 1298, 1318, 1329, 1332, 1350, 1361, 1372, 1378, 1379, 1388, 1389, 1393, 1395, 1406, 1406, 1412, 1425, 1453, 1482, 1486, 1488, 1491, 1491, 1492, 1494, 1496, 1499, 1509, 1512, 1514, 1517, 1520, 1538, 1635, 2980, 2994, 3001, 3002, 3002, 3009, 3015, 3018, 3022, 3028, 3030, 3036, 3038, 3041, 3061, 3071, 3072, 3074, 3079, 3082, 3092, 3100, 3107, 3119, 3125, 3508, 3642
Zero-point energy: 261.9 kcal/mol
Entropy at 298.15 K (vibrations below 60 cm^-1 counted as 60): 629.8 J/(mol K)
Rotational constants (GHz): 0.640, 0.103, 0.095

CC(C)(CCCCc1ccccc1)n1ccnn1, C15H21N3:

Frequencies (harmonic, cm-1): 9, 19, 36, 45, 58, 106, 130, 162, 200, 232, 240, 252, 299, 315, 345, 351, 353, 368, 412, 433, 483, 492, 529, 578, 612, 628, 667, 710, 722, 740, 755, 781, 785, 842, 860, 868, 869, 914, 928, 945, 955, 964, 987, 991, 1005, 1017, 1020, 1035, 1049, 1060, 1071, 1087, 1106, 1109, 1137, 1158, 1169, 1176, 1199, 1205, 1218, 1232, 1250, 1263, 1282, 1313, 1327, 1335, 1344, 1354, 1361, 1378, 1391, 1406, 1414, 1427, 1477, 1481, 1486, 1491, 1494, 1497, 1500, 1502, 1506, 1520, 1525, 1533, 1632, 1653, 3029, 3031, 3040, 3041, 3042, 3047, 3069, 3074, 3089, 3094, 3118, 3125, 3134, 3141, 3165, 3167, 3183, 3192, 3205, 3277, 3306
Zero-point energy: 212.6 kcal/mol
Entropy at 298.15 K (vibrations below 60 cm^-1 counted as 60): 551.4 J/(mol K)
Rotational constants (GHz): 0.812, 0.212, 0.204